Electron affinities of radicals (calculated, isolated molecules, 298.15 K, machine-learned potential, ±0.6 kcal/mol)

radical	anion	electron affinity (kcal/mol)
CSc1cc(N(C)C)nc(C[O])n1	CSc1cc(N(C)C)nc(C[O-])n1	45.7
[CH2]C(=O)c1cc(SC)nc(C2CC2)n1	[CH2-]C(=O)c1cc(SC)nc(C2CC2)n1	53.5
CSc1cc(C(F)(F)F)nc(C[O])n1	CSc1cc(C(F)(F)F)nc(C[O-])n1	56.0
CSc1nc(C#N)cc(C([NH])=O)n1	CSc1nc(C#N)cc(C([NH-])=O)n1	86.8